Computed enthalpies of isomers of C6H11NO (isolated molecules, 298.15 K, ±0.8 kJ/mol)

isomer                ΔH relative to the lowest isomer listed (kJ/mol)
CN(C)/C=C/[C@@H]1CO1  0
CN(C)/C=C\[C@@H]1CO1  19